# Reaction enthalpies from bond strengths, computed (gas phase, 298.15 K, bond dissociation enthalpies in kcal/mol, ±0.6 kcal/mol)

Fc1ccnc(C(F)(F)F)n1 + F → FF + FC(F)(F)c1ncccn1: ΔH 116.4 kcal/mol
  broken: F-C in Fc1ccnc(C(F)(F)F)n1 126.2, F-H in F 136.3
  formed: F-F in FF 38.3, C-H in FC(F)(F)c1ncccn1 107.8

Fc1ccnc(Cc2ccccc2)n1 + O → OCc1ccccc1 + Fc1ccncn1: ΔH 18.6 kcal/mol
  broken: C-C in Fc1ccnc(Cc2ccccc2)n1 91.0, O-H in O 118.6
  formed: C-O in OCc1ccccc1 81.3, C-H in Fc1ccncn1 109.7

N#CCc1ccnc(CC(=O)O)n1 + ClCl → N#CCCl + O=C(O)Cc1nccc(Cl)n1: ΔH -13.6 kcal/mol
  broken: C-C in N#CCc1ccnc(CC(=O)O)n1 91.9, Cl-Cl in ClCl 57.8
  formed: C-Cl in N#CCCl 71.1, C-Cl in O=C(O)Cc1nccc(Cl)n1 92.2

N#Cc1ccc(-c2ccnc(C(F)F)n2)cc1 + CCl → C + N#Cc1ccc(-c2ccnc(C(F)F)n2)cc1Cl: ΔH -2.8 kcal/mol
  broken: H-C in N#Cc1ccc(-c2ccnc(C(F)F)n2)cc1 114.8, C-Cl in CCl 83.6
  formed: H-C in C 104.7, C-Cl in N#Cc1ccc(-c2ccnc(C(F)F)n2)cc1Cl 96.5

N#Cc1ccc(-c2ccnc(S)n2)cc1 + N → Nc1ccnc(S)n1 + N#Cc1ccccc1: ΔH 0.4 kcal/mol
  broken: C-C in N#Cc1ccc(-c2ccnc(S)n2)cc1 114.6, N-H in N 107.2
  formed: C-N in Nc1ccnc(S)n1 108.2, C-H in N#Cc1ccccc1 113.2